Isomers (calculated, isolated molecules, 298.15 K)

**C8H14ClN3OS (±0.2 kcal/mol)**

isomer: enthalpy above the lowest of these (kcal/mol)
CCOC[C@@]1(C)S[C@@](N)(C#N)N[C@@H]1Cl: 1.8
CCOC[C@@]1(C)S[C@](N)(C#N)N[C@@H]1Cl: 1.4
CCOC[C@@]1(C)S[C@@](N)(C#N)N[C@H]1Cl: 0.8
CCOC[C@@]1(C)S[C@](N)(C#N)N[C@H]1Cl: 0.0

**C11H8F2O (±0.6 kcal/mol)**

FC(F)c1ccc(-c2ccccc2)o1: 19.9
Oc1ccc2ccccc2c1C(F)F: 1.7
Oc1c(C(F)F)ccc2ccccc12: 0.0

**C4H10O3 (±0.3 kcal/mol)**

COC[C@@H](O)OC: 27.9
COC[C@@H](O)CO: 22.9
CO[C@@H](O)CCO: 15.8
COC(C)(O)OC: 14.6
COCCC(O)O: 14.5
OCC[C@@H](O)CO: 12.9
COCC(C)(O)O: 11.5
CO[C@@](C)(O)CO: 11.1
C[C@@H](O)[C@H](O)CO: 9.1
OCCCC(O)O: 5.2
CCC(O)(O)OC: 3.5
CC(O)(O)CCO: 0.0

**C6H6ClN (±0.4 kcal/mol)**

C#CC/N=C/C=C/Cl: 74.4
C#CCC[C@@H](Cl)C#N: 53.3
N#CCCC#CCCl: 50.9
N#CCC=C=CCCl: 50.0
C#CC[C@@H](Cl)CC#N: 49.0
N#CCC1=C[C@@H](Cl)C1: 43.4
N#C/C=C\C=C\CCl: 32.4
C=Cc1ccc(Cl)[nH]1: 22.1
2-chloromethylpyridine (ClCc1ccccn1): 7.3
Cc1cnccc1Cl: 5.2
Cc1ccnc(Cl)c1: 3.9
Nc1ccccc1Cl: 0.0

**C9H11O4P (±0.6 kcal/mol)**

O=P(O)(O)Oc1cccc(C2CC2)c1: 6.7
CC(=O)Cc1cccc(P(=O)(O)O)c1: 0.7
O=P(O)(O)O/C=C\Cc1ccccc1: 0.0

**C10H13NO (±0.2 kcal/mol)**

C=CC[C@@H](C=C)O/C=C/CC#N: 0.6
C=CC[C@@H](C=C)O/C=C\CC#N: 0.0

**C14H17N5O4S (±0.3 kcal/mol)**

NS(=O)(=O)[C@@]1(CNc2cnc3ccncc3n2)CO[C@@H](CC=O)C1: 3.0
NS(=O)(=O)[C@@]1(CNc2cnc3ccncc3n2)CO[C@H](CC=O)C1: 0.0

**C17H28N2O (±0.9 kcal/mol)**

CO[C@@H]1CC[C@@H](C(C)C)[C@@H]2CN(C#C[C@@H]3CN3)C[C@H]2C1: 90.4
C#CC(=C)N1CCC[C@@H]2CCN(C(C)(C)CCO)[C@H]2C1: 71.9
C(=N/[C@@]12CCCC[C@@H]1NCOC2)/[C@H]1CC[C@H]2CC[C@H]2C1: 42.4
Cc1conc1CC[C@@H]1CCC[C@H]2NCCC[C@@H]2CC1: 38.6
Cc1ccc(N(C)CCC[C@@H]2CCC[C@@H]3CC[C@H]3O2)[nH]1: 38.0
C(=N/[C@@H]1C[C@@]23CCCO[C@H]2CC[C@H]3CN1)/C1CCCC1: 24.7
CC(C)(C)[C@@H]1CCC[C@H]1[C@@H](O)c1c[nH]c2c1CNCC2: 8.6
COc1cc(C(C)(C)C)ncc1[C@@H](C)[C@@H]1CCCCN1: 7.9
CCO[C@@H]1[C@@H]2c3nc[nH]c3CCC[C@H]2CC[C@@H]1C(C)C: 0.0